Conformers, calculated (gas phase, atoms numbered as in the SMILES, hydrogens last, from a machine-learned potential, ±0.1 kcal/mol)

Cc1ccc(/C=N/CN)cc1:

conformer: shape | relative energy (kcal/mol)
- 1: C4-C5-C6-N7 -179°; C6-N7-C8-N9 -124°; N7-C8-N9-H20 60° | 0.00
- 2: C4-C5-C6-N7 1°; C6-N7-C8-N9 -121°; N7-C8-N9-H20 -54° | 2.47
- 3: C4-C5-C6-N7 -2°; C6-N7-C8-N9 120°; N7-C8-N9-H20 172° | 2.55

Cc1ccc(/C=N\CN)cc1:

- 1: C4-C5-C6-N7 -36°; C6-N7-C8-N9 -148°; N7-C8-N9-H20 -53° | 0.00
- 2: C4-C5-C6-N7 148°; C6-N7-C8-N9 -150°; N7-C8-N9-H20 -53° | 0.00
- 3: C4-C5-C6-N7 -147°; C6-N7-C8-N9 150°; N7-C8-N9-H20 54° | 0.00
- 4: C4-C5-C6-N7 -143°; C6-N7-C8-N9 -96°; N7-C8-N9-H20 -49° | 1.61

CC/C=C\CN[N+](=O)[O-]:

- 1: C1-C2-C3-C4 -122°; C3-C4-C5-N6 113°; C4-C5-N6-N7 -66°; C5-N6-N7-O8 -30° | 0.00
- 2: C1-C2-C3-C4 116°; C3-C4-C5-N6 113°; C4-C5-N6-N7 66°; C5-N6-N7-O8 -155° | 1.10
- 3: C1-C2-C3-C4 -111°; C3-C4-C5-N6 -107°; C4-C5-N6-N7 175°; C5-N6-N7-O8 -157° | 1.11
- 4: C1-C2-C3-C4 -119°; C3-C4-C5-N6 115°; C4-C5-N6-N7 -175°; C5-N6-N7-O8 -25° | 1.15
- 5: C1-C2-C3-C4 -116°; C3-C4-C5-N6 83°; C4-C5-N6-N7 164°; C5-N6-N7-O8 -158° | 1.56